# Calculated enthalpies of isomers (gas phase, 298.15 K)

## C15H15ClO (±0.3 kcal/mol)

isomer,ΔH relative to the lowest isomer listed (kcal/mol)
C#CC[C@@H](C=C)OC/C=C\c1ccc(Cl)cc1,2.0
C#CC[C@@H](C=C)OC/C=C/c1ccc(Cl)cc1,0.0

## C2H6N2O (±0.2 kcal/mol)

isomer,ΔH relative to the lowest isomer listed (kcal/mol)
NCCN=O,48.4
C/[N+]([O-])=C/N,34.5
C/N=N/CO,25.9
C/C(N)=N/O,17.2
NC/N=C\O,0.0

## C9H16ClF3Si (±0.2 kcal/mol)

isomer,ΔH relative to the lowest isomer listed (kcal/mol)
C[Si](C)(C)[C@@H]1CC[C@H](Cl)[C@@H]1C(F)(F)F,5.7
C[Si](C)(C)[C@@H]1CC[C@@H](Cl)[C@H]1C(F)(F)F,3.4
C[Si](C)(C)[C@@H]1CC[C@@H](Cl)[C@@H]1C(F)(F)F,3.1
C[Si](C)(C)[C@@H]1CC[C@H](Cl)[C@H]1C(F)(F)F,0.0

## C11H14OSi (±0.2 kcal/mol)

isomer,ΔH relative to the lowest isomer listed (kcal/mol)
Cc1ccc(/C=C\[C@@H]([SiH3])C=O)cc1,2.5
Cc1ccc(/C=C/[C@@H]([SiH3])C=O)cc1,0.0

## C11H10N2OS (±0.7 kcal/mol)

isomer,ΔH relative to the lowest isomer listed (kcal/mol)
O=N[C@@H](Cc1ccncc1)c1cccs1,83.2
N#C[C@@](N)(Cc1ccco1)c1cccs1,49.2
C[S@@](=O)c1ccnc(-c2ccccc2)n1,39.5
CSC[C@@](O)(C#N)c1ccc(C#N)cc1,38.1
S=C(Nc1ccccc1)Nc1ccco1,37.3
CSc1ccnc(Oc2ccccc2)n1,27.1
CC(=O)Cc1ccnc(-c2cccs2)n1,23.4
CC(=O)Nc1ccc(-c2ccncc2)s1,18.2
O=C(Nc1ccccc1)Nc1cccs1,14.0
CC(=O)Nc1ccc2ccc(S)nc2c1,3.8
CC(=O)Nc1ccc2ccc(S)cc2n1,0.3
CSc1ccc2ccc(C(N)=O)nc2c1,0.0

## C5H8FN (±0.17 kcal/mol)

isomer,ΔH relative to the lowest isomer listed (kcal/mol)
C=C(N)/C=C\CF,2.2
C=C(N)/C=C/CF,0.0

## C11H11ClF2N2O3 (±0.3 kcal/mol)

isomer,ΔH relative to the lowest isomer listed (kcal/mol)
N[C@@H](C=O)C(=O)Nc1ccc(Cl)c([C@H](O)C(F)F)c1,0.1
N[C@@H](C=O)C(=O)Nc1ccc(Cl)c([C@@H](O)C(F)F)c1,0.0

## C12H9NO2 (±0.7 kcal/mol)

isomer,ΔH relative to the lowest isomer listed (kcal/mol)
O=C(Oc1ccccc1)c1cccnc1,3.4
CC(=O)c1ccc2ccc(C=O)cc2n1,0.0